Heats of reaction (calculated, isolated molecules, 298.15 K, ±0.6 kcal/mol)

reaction,type,reaction enthalpy (kcal/mol),Gibbs energy of reaction (kcal/mol)
C=Cc1cc(C#N)no1 + [H][H] (hydrogen) -> CCc1cc(C#N)no1,hydrogenation of the C=C bond,-29.2,-20.9
C=Cc1cc(C#N)no1 + Br (hydrogen bromide) -> N#Cc1cc(CCBr)on1,addition of hydrogen bromide to the C=C bond,-14.4,-3.7
C=Cc1cc(C#N)no1 + Cl (hydrogen chloride) -> CC(Cl)c1cc(C#N)no1,addition of hydrogen chloride to the C=C bond,-12.0,-1.4
NCC(=O)CC(=O)O + O (water) -> NCC(O)(O)CC(=O)O,hydration of the carbonyl group,-11.7,0.9
NCC(=O)CC(=O)O + C#N (hydrogen cyanide) -> N#CC(O)(CN)CC(=O)O,addition of hydrogen cyanide to the carbonyl group,-14.4,-2.6
NCC(=O)CC(=O)O + [H][H] (hydrogen) -> NCC(O)CC(=O)O,hydrogenation of the C=O bond,-18.9,-9.6
NCC(=O)CC(=O)O + C (methane) -> CC(=O)CN + CC(=O)O (acetic acid),exchange of groups with methane,-0.3,-3.9
O=CC=CCO + C#N (hydrogen cyanide) -> N#CC(O)C=CCO,addition of hydrogen cyanide to the carbonyl group,-9.7,1.0
O=CC=CCO + C (methane) -> C=CC=O (acrolein) + CCO (ethanol),exchange of groups with methane,4.7,2.9
O=CC=CCO + [H][H] (hydrogen) -> OCC=CCO,hydrogenation of the C=O bond,-13.8,-5.6
O=CC=CCO + Cl (hydrogen chloride) -> O=CCC(Cl)CO,addition of hydrogen chloride to the C=C bond,-14.4,-3.5
CC(=O)OC(C)CCN + O (water) -> CC(=O)O (acetic acid) + CC(O)CCN,hydrolysis of the C(=O)-O bond,2.6,1.3
CC(=O)OC(C)CCN + ClCl (chlorine) -> CC(=O)OC(C)C(Cl)CN + Cl (hydrogen chloride),chlorination of a saturated carbon,-30.1,-29.4
CC(=O)OC(C)CCN + ClCl (chlorine) -> CC(=O)OC(C)CC(N)Cl + Cl (hydrogen chloride),chlorination of a saturated carbon,-35.5,-34.2
CC(=O)OC(C)CCN + C (methane) -> CC (ethane) + CC(=O)OCCCN,exchange of groups with methane,7.9,6.2